Geometry (calculated, isolated molecules, Å, at the energy minimum):

CO[C@H]1CCC[C@@H](N(C)C)N1, C8H18N2O:

29
CO[C@H]1CCC[C@@H](N(C)C)N1
H 2.316 -2.397 -0.573
C 2.303 -0.501 0.466
H 1.717 3.389 0.483
C -0.489 -0.386 -0.390
H 2.224 -0.954 1.458
C -2.530 -1.541 -0.988
C 0.276 -1.707 -0.446
O 1.931 1.594 1.493
C 1.411 2.908 1.417
H -0.078 0.043 1.537
C -2.617 0.700 -0.221
H -0.068 -2.324 -1.276
H 1.582 1.272 -0.508
C 1.774 -1.452 -0.603
H 1.825 3.459 2.256
H 1.958 -1.017 -1.590
H 3.351 -0.258 0.293
H -2.401 -1.289 -2.053
H -0.351 0.133 -1.359
H -2.133 -2.537 -0.815
C 1.471 0.764 0.462
H -2.593 1.091 -1.251
H -3.657 0.550 0.063
H -3.597 -1.565 -0.776
H -2.169 1.435 0.437
N 0.052 0.499 0.637
H 0.322 2.909 1.475
N -1.905 -0.567 -0.108
H 0.077 -2.254 0.480

Rotational constants (GHz): 1.617, 0.776, 0.551

O=[N+]([O-])c1cccc(NCCc2ccccc2)c1, C14H14N2O2:

32
O=[N+]([O-])c1cccc(NCCc2ccccc2)c1
C 3.976 -1.465 0.165
C -1.300 2.265 2.223
C -2.093 2.942 1.300
C 2.001 -0.168 -0.308
C 2.169 -2.423 -1.109
H 1.447 0.759 -0.224
C -2.481 2.242 0.173
C 1.440 -1.238 -1.006
N -0.989 -1.078 0.711
H -0.970 2.773 3.118
C 0.051 -1.140 -1.571
N -3.309 2.928 -0.832
H -2.399 3.966 1.438
H 3.982 -3.461 -0.625
O -3.597 2.313 -1.849
H -0.201 -1.344 1.279
C -0.990 -1.708 -0.595
H -0.186 -0.098 -1.790
H -2.470 0.456 -0.982
C 3.260 -0.278 0.273
H -0.794 -2.768 -0.435
H 1.749 -3.260 -1.654
C -2.125 0.925 -0.075
H 4.956 -1.553 0.612
H 3.681 0.562 0.806
H -1.989 -1.634 -1.025
H -0.308 0.439 2.739
C -0.925 0.950 2.010
C 3.428 -2.538 -0.531
H -0.019 -1.694 -2.508
O -3.659 4.073 -0.592
C -1.336 0.253 0.862

Rotational constants (GHz): 0.893, 0.212, 0.196

O=C(Nc1cnon1)Nc1ncon1, C5H4N6O3:

18
O=C(Nc1cnon1)Nc1ncon1
N 1.018 -0.172 1.811
O -3.485 -2.089 -1.192
N -0.653 -0.318 -0.340
C 0.129 0.617 -0.952
N 1.215 1.064 -0.205
C 2.791 0.684 2.742
H -0.425 -0.643 0.593
N -3.392 -1.375 -2.349
N 2.747 1.272 1.593
H 1.778 1.754 -0.673
H -2.028 0.061 -2.998
C -2.344 -0.614 -2.227
C -1.767 -0.864 -0.950
N -2.472 -1.767 -0.327
O 1.813 -0.187 2.965
H 3.517 0.816 3.525
O -0.063 1.059 -2.063
C 1.621 0.702 1.048

Rotational constants (GHz): 1.920, 0.349, 0.296